Geometry (computed, isolated molecules, Å, at the energy minimum):

CC[C@@H]1CC[C@@H]1Oc1ccccc1, C12H16O:

Rotational constants (GHz): 1.524, 0.470, 0.423

29
C12H16O
C -1.8103 0.3227 0.7585
H 3.0507 0.4032 1.9300
C -4.0486 0.0400 -0.1181
C 0.7765 -0.7158 1.0225
C 2.1476 1.8232 -1.6258
H -2.0359 -2.5524 -1.0111
O -0.1785 -1.4098 0.2484
H 2.3766 -2.0200 1.9106
H -1.1039 0.9131 1.3212
C -3.6554 -1.1617 -0.7061
C 2.7888 0.0031 0.9527
C -3.1229 0.7713 0.6100
H 2.1035 1.8615 -2.7130
H 1.1127 1.5023 0.8721
C 1.4371 0.5575 0.4323
H -3.4124 1.7051 1.0712
H -5.0622 0.3963 -0.2280
H 2.2886 -1.9733 0.1378
H 0.3077 0.7334 -1.3789
H 1.7188 -0.2886 -1.5214
C -2.3569 -1.6219 -0.5652
C 2.1426 -1.3990 1.0502
H 3.6433 0.1064 0.2874
C -1.4298 -0.8805 0.1697
H 1.7521 2.7636 -1.2408
H 0.3853 -0.5406 2.0279
C 1.3547 0.6430 -1.0822
H -4.3666 -1.7440 -1.2749
H 3.1970 1.7619 -1.3369

CC(C)[C@@H]1OCCC[C@H]1C=O, C9H16O2:

Rotational constants (GHz): 1.183, 1.080, 0.658

27
C9H16O2
H 0.8686 -1.5377 0.0120
H -1.8223 0.6968 1.8583
H -1.2833 0.5870 -0.3978
H -0.6487 2.7137 -1.3777
C 2.1390 0.6922 -0.9723
H 0.3739 0.5914 -2.1788
H -0.4985 0.8368 3.0293
H -1.5555 -1.4432 -1.8895
H 0.9867 2.9770 -1.9861
H 0.2031 -1.4680 2.5708
H 2.7431 1.2441 -1.6914
H 2.4360 0.9994 0.0294
H 0.6883 2.9269 -0.2461
H -0.9890 -2.8794 0.9302
O 0.1113 -2.5175 -2.2020
O 0.0930 0.8009 1.1075
C 0.6609 0.9900 -1.1996
C -0.1558 -1.2260 -0.1914
H 2.3676 -0.3655 -1.0932
H -2.1289 -1.5796 0.6041
C -0.2400 0.3050 -0.1770
C -0.5563 -1.7657 -1.5333
C -0.8082 0.3547 2.1047
H -1.5118 -1.4741 2.9807
C -0.7861 -1.1566 2.2306
C 0.4048 2.4926 -1.2032
C -1.0919 -1.7954 0.8821